## Calculated geometry (isolated molecules, Å, at the energy minimum)

22
C5H13O3P
H -1.2815 -1.0683 2.4668
H 1.9222 1.0467 -0.3271
O -0.7777 2.4331 -1.9614
H 1.2563 -2.4292 -0.1845
C -0.3332 -0.5977 2.7294
C 0.3539 0.3991 -1.2859
H 0.6103 -0.5986 -1.6641
H -0.5222 0.4179 3.0680
H -1.0259 2.0234 -0.0966
H -1.1988 -0.4679 -0.1074
H -0.0183 1.0439 -3.2973
C 0.7190 -2.2960 0.7535
H 0.1339 -1.1576 3.5387
H -1.4804 0.5829 -2.4069
H 0.0887 2.8331 -1.8293
C -0.5173 1.0836 -2.3268
H 1.2039 -2.9220 1.5018
P 0.8077 -0.5450 1.3000
H -0.3115 -2.6326 0.6289
O -0.7946 1.4295 0.6309
C -0.3510 0.2144 0.0563
O 1.5166 1.2072 -1.1870

Structure: CP(C)[C@@H](O)[C@H](O)CO